## Isomers (calculated, isolated molecules, 298.15 K)

### C12H22O (±1 kJ/mol)

isomer: enthalpy above the lowest of these (kJ/mol)
OCC[C@@H]1CCC[C@H]2CCC[C@H]2C1: 3.1
OCC[C@@H]1CCC[C@H]2CCC[C@@H]2C1: 2.4
OCC[C@@H]1CCC[C@@H]2CCC[C@H]2C1: 0.4
OCC[C@@H]1CCC[C@@H]2CCC[C@@H]2C1: 0.0

### C7H12N2O2Si (±0.9 kJ/mol)

C[Si](C)(C)c1nocc1/C=N/O: 0.4
C[Si](C)(C)c1nocc1/C=N\O: 0.0

### C14H24N2O5S2 (±1.4 kJ/mol)

CC(=O)[C@@H]1C[C@@](C(C)=O)(S(=O)(=O)NC2(S)CCNCC2)CCO1: 0.2
CC(=O)[C@@H]1C[C@](C(C)=O)(S(=O)(=O)NC2(S)CCNCC2)CCO1: 0.0

### C8H12O4S (±1 kJ/mol)

C[S@@](=O)C[C@@H](O)[C@@H](O)c1ccco1: 0.8
C[S@@](=O)C[C@H](O)[C@H](O)c1ccco1: 0.5
C[S@@](=O)C[C@@H](O)[C@H](O)c1ccco1: 0.4
C[S@@](=O)C[C@H](O)[C@@H](O)c1ccco1: 0.0

### C13H13FO (±3 kJ/mol)

Fc1ccc(/C=C/[C@@H]2C[C@H]2[C@@H]2CO2)cc1: 185.2
C#CCC[C@@H](CC=O)c1ccc(F)cc1: 133.4
O=C[C@@H](/C=C/C1CC1)c1ccc(F)cc1: 113.2
O=C(/C=C/C1CC1)Cc1ccc(F)cc1: 76.6
C=C(C)/C=C/C(=O)Cc1ccc(F)cc1: 29.4
C=C[C@@H]1CC[C@@H](c2ccc(F)cc2)C1=O: 0.0

### C11H16N2O2S (±1.1 kJ/mol)

CO[C@@H]1CSC[C@H](COc2ccncn2)C1: 1.8
CO[C@@H]1CSC[C@@H](COc2ccncn2)C1: 0.0

### C12H14FP (±3 kJ/mol)

C=C(/C=C/P(C)C)c1ccc(F)cc1: 9.3
C=C(/C=C/c1ccc(F)cc1)P(C)C: 7.5
CP(C)/C=C/C=C/c1ccc(F)cc1: 0.0

### C13H16O2 (±3 kJ/mol)

C=C[C@@H](OC/C=C/C(=C)C)c1ccco1: 64.0
C=CCOC/C=C/c1ccc(OC)cc1: 0.0